**Reaction thermochemistry, computed (isolated molecules, 298.15 K, ±0.7 kcal/mol)**

reaction: reaction enthalpy (kcal/mol); ΔG (kcal/mol)
Oc1ccc(C(F)F)[nH]1 + methane (C) = Cc1ccc(O)[nH]1 + FCF: 7.0; 5.2
Oc1ccc(C(F)F)[nH]1 + chlorine (ClCl) = Oc1ccc(C(F)(F)Cl)[nH]1 + hydrogen chloride (Cl): -28.6; -27.7
Oc1ccc(C(F)F)[nH]1 + nitric acid (O[N+](=O)[O-]) = O=[N+]([O-])c1cc(O)[nH]c1C(F)F + water (O): -28.8; -27.1
Oc1ccc(C(F)F)[nH]1 + chlorine (ClCl) = Oc1cc(Cl)c(C(F)F)[nH]1 + hydrogen chloride (Cl): -26.8; -26.3
O=C(O)C(Oc1ccccc1)C(=O)O = O=C(O)COc1ccccc1 + carbon dioxide (O=C=O): -10.5; -22.1
O=C(O)C(Oc1ccccc1)C(=O)O + methane (C) = CC(Oc1ccccc1)C(=O)O + formic acid (O=CO): 1.7; -1.0
O=C(O)C(Oc1ccccc1)C(=O)O + methane (C) = acetic acid (CC(=O)O) + O=C(O)COc1ccccc1: -1.4; -5.0
O=C(O)C(Oc1ccccc1)C(=O)O + methanol (CO) = COC(=O)C(Oc1ccccc1)C(=O)O + water (O): -5.2; -4.7